## Computed reaction thermochemistry (gas phase, 298.15 K, from a machine-learned potential, ±3 kJ/mol)

reaction: type, reaction enthalpy (kJ/mol), Gibbs energy of reaction (kJ/mol)
- C=CS(=O)(=O)CCC(=O)OC + O (water) ⇌ COC(=O)CCS(=O)(=O)CCO: addition of water to the C=C bond, -54, -9
- C=CS(=O)(=O)CCC(=O)OC + ClCl (chlorine) ⇌ C=CS(=O)(=O)CC(Cl)C(=O)OC + Cl (hydrogen chloride): chlorination of a saturated carbon, -104, -102
- C=CC(NC=Cc1ccc(OC)cc1)B(O)O + BrBr (bromine) ⇌ COc1ccc(C=CNC(B(O)O)C(Br)CBr)cc1: addition of bromine to the C=C bond, -129, -78
- C=CC(NC=Cc1ccc(OC)cc1)B(O)O + O[N+](=O)[O-] (nitric acid) ⇌ C=CC(NC=Cc1ccc(OC)c([N+](=O)[O-])c1)B(O)O + O (water): nitration of the aromatic ring with nitric acid, -102, -96
- CC=NCC(C)(C)C + C (methane) ⇌ C=NCC(C)(C)C + CC (ethane): exchange of groups with methane, 36, 34
- CC=NCC(C)(C)C + C (methane) ⇌ CC (ethane) + CC=NCC(C)C: exchange of groups with methane, 22, 17
- NCCC(=O)CC1CC1 + [H][H] (hydrogen) ⇌ CC(C)CC(=O)CCN: opening of the three-membered ring with hydrogen, -161, -127
- NCCC(=O)CC1CC1 + ClCl (chlorine) ⇌ NCCC(=O)CC1(Cl)CC1 + Cl (hydrogen chloride): chlorination of a saturated carbon, -124, -119
- CSC1CCCCO1 + ClCl (chlorine) ⇌ ClCSC1CCCCO1 + Cl (hydrogen chloride): chlorination of a saturated carbon, -115, -111
- CSC1CCCCO1 + OO (hydrogen peroxide) ⇌ CS(=O)C1CCCCO1 + O (water): oxidation of the sulfur atom with hydrogen peroxide, -211, -205